## Computed bonds broken and formed (isolated molecules, 298.15 K, bond dissociation enthalpies in kcal/mol, ±0.6 kcal/mol)

Nc1cccc2cc(C=O)[nH]c12 + S (hydrogen sulfide) -> O=Cc1cc2cccc(S)c2[nH]1 + N (ammonia): ΔH -2.0 kcal/mol
  broken: C-N in Nc1cccc2cc(C=O)[nH]c12 104.3, S-H in S (hydrogen sulfide) 90.9
  formed: C-S in O=Cc1cc2cccc(S)c2[nH]1 90.0, N-H in N (ammonia) 107.2